Calculated bonds broken and formed (isolated molecules, 298.15 K, bond dissociation enthalpies in kcal/mol, ±0.5 kcal/mol)

COCOC(=O)CCN + water (O) -> COCOO + NCCC=O
Broken: O-C in COCOC(=O)CCN 97.3, O-H in water (O) 118.6
Formed: O-O in COCOO 43.6, C-H in NCCC=O 89.6
ΔH = 215.9 - 133.2 = 82.7 kcal/mol